Calculated vibrations (gas phase, harmonic)

CN(C)[C@@H]1CCC[C@@H]1C1CC1, C10H19N

Vibrational wavenumbers, cm⁻¹: 64, 102, 120, 148, 166, 224, 249, 270, 279, 324, 352, 386, 443, 482, 541, 611, 716, 756, 774, 800, 836, 873, 904, 916, 931, 948, 979, 1014, 1024, 1047, 1058, 1068, 1075, 1100, 1113, 1136, 1146, 1155, 1170, 1201, 1204, 1221, 1243, 1247, 1273, 1281, 1303, 1315, 1330, 1340, 1353, 1378, 1398, 1420, 1441, 1472, 1474, 1493, 1496, 1501, 1502, 1509, 1518, 1520, 1526, 2867, 2928, 2935, 3042, 3054, 3056, 3067, 3082, 3085, 3089, 3104, 3118, 3130, 3137, 3138, 3149, 3172, 3223, 3239
Zero-point energy: 729.0 kJ/mol
Entropy at 298.15 K (vibrations below 60 cm^-1 counted as 60): 432.0 J/(mol K)
Rotational constants (GHz): 1.564, 0.885, 0.703

CCO[C@@]12CCC[C@@H]1O[C@@H](S(C)(=O)=O)CC2, C11H20O4S

Vibrational wavenumbers, cm⁻¹: 31, 47, 62, 92, 110, 133, 168, 178, 185, 225, 237, 246, 262, 307, 334, 346, 355, 391, 396, 447, 465, 507, 519, 562, 586, 643, 673, 747, 774, 783, 825, 844, 866, 882, 912, 932, 937, 954, 968, 978, 994, 1010, 1028, 1048, 1060, 1097, 1116, 1139, 1142, 1154, 1172, 1188, 1193, 1202, 1230, 1235, 1268, 1294, 1304, 1306, 1318, 1339, 1343, 1347, 1352, 1360, 1374, 1379, 1390, 1393, 1404, 1432, 1457, 1466, 1479, 1489, 1491, 1494, 1502, 1508, 1509, 1534, 3004, 3039, 3047, 3048, 3048, 3054, 3057, 3061, 3064, 3066, 3098, 3105, 3107, 3112, 3122, 3128, 3129, 3136, 3170, 3183
Zero-point energy: 814.8 kJ/mol
Entropy at 298.15 K (vibrations below 60 cm^-1 counted as 60): 533.4 J/(mol K)
Rotational constants (GHz): 0.784, 0.332, 0.280

CCO[C@@]12CCC[C@@H]1O[C@H](S(C)(=O)=O)CC2, C11H20O4S

Vibrational wavenumbers, cm⁻¹: 13, 46, 50, 66, 91, 126, 159, 184, 189, 210, 213, 258, 265, 281, 306, 323, 350, 358, 396, 458, 470, 510, 515, 545, 594, 616, 713, 758, 774, 795, 820, 826, 876, 886, 901, 915, 927, 969, 975, 987, 993, 1026, 1040, 1058, 1077, 1104, 1126, 1143, 1159, 1163, 1174, 1184, 1188, 1211, 1242, 1247, 1271, 1277, 1295, 1312, 1319, 1331, 1335, 1346, 1351, 1366, 1379, 1383, 1391, 1398, 1404, 1432, 1457, 1465, 1478, 1487, 1492, 1494, 1502, 1508, 1513, 1535, 2997, 3010, 3028, 3031, 3048, 3049, 3065, 3066, 3069, 3073, 3082, 3086, 3109, 3119, 3123, 3129, 3135, 3136, 3169, 3188
Zero-point energy: 814.0 kJ/mol
Entropy at 298.15 K (vibrations below 60 cm^-1 counted as 60): 541.5 J/(mol K)
Rotational constants (GHz): 1.089, 0.267, 0.244